## Acidities (calculated, gas phase, 298.15 K, ±0.02 eV)

### CC(=O)OC1OC1CCl

{"ion_formed": "[CH2-]C(=O)OC1OC1CCl", "atom": "C", "deprotonation_enthalpy_ev": 15.563}

### CC(=O)OCC=NCS

{"ion_formed": "CC(=O)OCC=NC[S-]", "atom": "S", "deprotonation_enthalpy_ev": 15.067}
{"ion_formed": "[CH2-]C(=O)OCC=NCS", "atom": "C", "deprotonation_enthalpy_ev": 15.806}

### C=C(C)CNC(=O)C(N)C(C)C

{"ion_formed": "C=C(C)C[N-]C(=O)C(N)C(C)C", "atom": "N", "deprotonation_enthalpy_ev": 15.345}
{"ion_formed": "C=C(C)CNC(=O)[C-](N)C(C)C", "atom": "C", "deprotonation_enthalpy_ev": 16.219}
{"ion_formed": "C=C(C)CNC(=O)C([NH-])C(C)C", "atom": "N", "deprotonation_enthalpy_ev": 16.249}

### COCCC(=O)OCB(O)O

{"ion_formed": "COCCC(=O)OCB([O-])O", "atom": "O", "deprotonation_enthalpy_ev": 15.294}
{"ion_formed": "COC[CH-]C(=O)OCB(O)O", "atom": "C", "deprotonation_enthalpy_ev": 15.571}

### C=CC(Cc1ccccc1)OC=CNC(C)=O

{"ion_formed": "C=CC(Cc1ccccc1)OC=C[N-]C(C)=O", "atom": "N", "deprotonation_enthalpy_ev": 15.238}
{"ion_formed": "C=CC(Cc1ccccc1)OC=CNC([CH2-])=O", "atom": "C", "deprotonation_enthalpy_ev": 15.981}